# Bond dissociation enthalpy by substituent (computed, gas phase, 298.15 K, machine-learned potential, ±2 kJ/mol)

substituent: molecule | product | bond dissociation enthalpy (kJ/mol)
H: CCC(C)(OC)OC | [CH2]OC(C)(CC)OC + [H] | 401.6
acetyl: CCC(CC(C)=O)(OC)OC | [CH2]OC(CC)(CC(C)=O)OC + [H] | 402.0
2-hydroxyethyl: CCC(CCCO)(OC)OC | [CH2]OC(CC)(CCCO)OC + [H] | 402.8
2-thienyl: CCC(Cc1cccs1)(OC)OC | [CH2]OC(CC)(Cc1cccs1)OC + [H] | 403.7
phenyl: CCC(Cc1ccccc1)(OC)OC | [CH2]OC(CC)(Cc1ccccc1)OC + [H] | 404.1
dihydroxyboryl: CCC(CB(O)O)(OC)OC | [CH2]OC(CC)(CB(O)O)OC + [H] | 404.4
2-oxopropyl: CCC(CCC(C)=O)(OC)OC | [CH2]OC(CC)(CCC(C)=O)OC + [H] | 405.0
oxiranyl: CCC(CC1CO1)(OC)OC | [CH2]OC(CC)(CC1CO1)OC + [H] | 405.0